Distorted molecules: computed positions (Å) and forces (eV/Å, ±0.009); atoms in the order of the SMILES, hydrogens last

C=C[C@@H](C=O)[C@H]1CO1

Energy above the relaxed shape: 6.111 eV

C1: at (-0.888, -0.234, 1.875); force (-3.797, 2.526, 1.200)
C2: at (-0.721, 0.912, 1.031); force (0.679, -11.091, 0.782)
C3: at (0.011, 0.450, -0.248); force (-6.231, 17.054, 0.294)
C4: at (1.075, 1.740, -0.262); force (0.886, -3.546, -6.567)
O5: at (1.291, 2.572, 0.497); force (0.163, 3.035, 3.782)
C6: at (0.663, -0.607, -0.534); force (0.014, -7.661, -3.592)
C7: at (-0.100, -1.466, -1.539); force (-2.398, -8.477, 6.193)
O8: at (0.945, -0.797, -1.896); force (2.885, 2.938, -3.027)
H9: at (-1.559, -0.178, 2.890); force (2.130, 0.548, -2.102)
H10: at (-1.068, -1.259, 1.565); force (1.079, 0.013, -0.703)
H11: at (-0.818, 1.749, 1.549); force (-0.023, 4.251, 0.861)
H12: at (-0.700, 0.861, -1.211); force (1.754, -1.203, 2.290)
H13: at (1.723, 1.784, -1.305); force (-1.233, -0.519, 1.697)
H14: at (1.278, -0.864, 0.206); force (2.890, -2.354, 2.082)
H15: at (0.156, -2.676, -1.136); force (-0.479, 2.906, -1.784)
H16: at (-1.246, -1.505, -1.500); force (1.679, 1.580, -1.407)

[SiH3][C@@H]1CC[C@@H]1S

Energy above the relaxed shape: 0.217 eV

Si1: at (0.588, -1.657, -0.708); force (-1.572, -0.620, 0.567)
C2: at (0.659, -0.232, 0.525); force (-1.040, -1.664, -0.370)
C3: at (-0.725, -0.080, 1.271); force (0.780, 0.433, 0.476)
C4: at (-1.004, 1.104, 0.346); force (-1.112, 0.743, -0.308)
C5: at (0.474, 1.180, -0.006); force (-0.116, -0.245, -0.431)
S6: at (0.996, 1.653, -1.655); force (-0.507, -0.448, -0.633)
H7: at (-0.608, -1.466, -1.609); force (0.385, -0.059, 0.223)
H8: at (0.330, -2.990, 0.040); force (0.265, 1.013, -0.406)
H9: at (1.757, -1.798, -1.519); force (0.770, -0.054, -0.455)
H10: at (1.502, -0.469, 1.134); force (0.743, 0.274, 0.638)
H11: at (-0.561, 0.298, 2.283); force (-0.004, -0.249, 0.011)
H12: at (-1.428, -0.910, 1.310); force (0.068, 0.003, -0.178)
H13: at (-1.473, 2.019, 0.768); force (0.282, -0.638, -0.264)
H14: at (-1.577, 0.781, -0.524); force (-0.031, 0.114, 0.014)
H15: at (0.981, 1.855, 0.632); force (0.535, 0.878, 0.664)
H16: at (0.128, 0.836, -2.342); force (0.554, 0.520, 0.451)

C=C/N=C/C=C\S

Energy above the relaxed shape: 0.217 eV

C1: at (-2.130, -1.423, 1.204); force (0.011, 0.008, -0.014)
C2: at (-1.291, -1.285, 0.174); force (-0.056, 0.007, 0.092)
N3: at (-0.338, -0.267, 0.141); force (0.093, 0.170, 0.089)
C4: at (0.423, -0.216, -0.899); force (0.074, 0.058, -0.045)
C5: at (1.460, 0.766, -1.108); force (-0.176, -0.077, 0.152)
C6: at (1.816, 1.777, -0.284); force (0.569, 0.555, -0.069)
S7: at (1.251, 2.307, 1.253); force (-1.925, -2.165, -0.096)
H8: at (-2.086, -0.742, 2.041); force (-0.007, -0.011, -0.002)
H9: at (-2.863, -2.215, 1.214); force (0.006, 0.005, 0.003)
H10: at (-1.328, -1.966, -0.675); force (0.015, 0.012, -0.005)
H11: at (0.298, -0.954, -1.699); force (-0.012, 0.003, 0.026)
H12: at (2.011, 0.675, -2.034); force (0.008, 0.020, 0.015)
H13: at (2.622, 2.431, -0.591); force (0.100, -0.110, -0.296)
H14: at (0.244, 1.212, 1.259); force (1.300, 1.524, 0.149)

O=C(O)[C@@H](CO)C[SiH3]

Energy above the relaxed shape: 9.094 eV

O1: at (2.177, -1.766, -0.519); force (-4.965, 4.829, -3.117)
C2: at (1.192, -0.797, -1.138); force (4.831, -12.346, 13.853)
O3: at (1.531, -0.331, -2.125); force (-2.582, 8.150, -9.491)
C4: at (-0.035, -0.546, -0.522); force (1.731, 0.869, 6.381)
C5: at (-0.436, -1.289, 0.799); force (5.696, -0.961, -0.989)
O6: at (0.680, -1.262, 1.771); force (-25.156, 8.537, 5.390)
C7: at (0.082, 0.868, -0.149); force (0.000, 8.819, 0.931)
Si8: at (-1.597, 1.910, 0.398); force (-0.407, -6.211, 0.462)
H9: at (2.276, -0.735, -2.323); force (6.408, -2.845, -2.030)
H10: at (-0.636, -0.662, -1.251); force (-5.362, -0.705, -4.768)
H11: at (-0.457, -2.310, 0.797); force (-0.472, -2.956, -1.945)
H12: at (-1.406, -1.104, 1.114); force (-1.199, 1.876, 1.487)
H13: at (1.399, -1.455, 1.669); force (22.015, -6.515, -5.336)
H14: at (0.438, 1.810, -0.971); force (-0.744, -3.322, 1.360)
H15: at (0.833, 1.237, 0.714); force (-1.545, -1.815, -1.680)
H16: at (-1.814, 1.319, 1.908); force (-0.255, 0.785, -1.896)
H17: at (-2.791, 1.591, -0.643); force (1.327, 0.349, 1.312)
H18: at (-1.424, 3.224, 0.542); force (0.678, 3.463, 0.077)

COc1ccc(/C=C/OCCCO)cc1

Energy above the relaxed shape: 3.589 eV

C1: at (4.024, -3.190, 3.029); force (-1.011, -1.388, 3.739)
O2: at (2.559, -3.268, 3.112); force (2.228, -1.128, 1.414)
C3: at (1.849, -2.478, 2.347); force (3.824, 3.066, -3.290)
C4: at (2.455, -1.665, 1.295); force (3.746, -1.680, 0.186)
C5: at (1.715, -1.016, 0.353); force (0.044, 0.838, 1.222)
C6: at (0.360, -0.911, 0.584); force (-2.488, -1.644, 1.823)
C7: at (-0.523, -0.211, -0.246); force (0.314, 4.896, -2.841)
C8: at (-0.113, 0.986, -0.860); force (2.060, -0.991, -0.180)
O9: at (-0.821, 1.734, -1.767); force (0.449, 0.417, 1.039)
C10: at (-2.214, 1.413, -1.929); force (1.478, 0.595, -1.671)
C11: at (-2.785, 2.401, -3.008); force (-3.825, -6.223, 3.641)
C12: at (-2.695, 3.691, -2.559); force (-1.606, 5.549, 0.792)
O13: at (-3.241, 4.015, -1.268); force (-1.571, -0.054, -1.867)
C14: at (-0.308, -1.573, 1.653); force (5.854, -1.150, 0.212)
C15: at (0.563, -2.333, 2.539); force (-5.761, -0.662, 0.193)
H16: at (4.328, -3.531, 2.099); force (0.624, -0.861, -1.733)
H17: at (4.390, -2.125, 3.123); force (-0.356, -1.317, 0.650)
H18: at (4.350, -4.078, 3.912); force (-0.599, 3.206, -2.563)
H19: at (3.659, -1.687, 1.105); force (-3.186, -0.034, 0.635)
H20: at (2.142, -0.370, -0.391); force (0.358, -0.327, -0.372)
H21: at (-1.571, -0.398, -0.276); force (-0.468, -0.537, 0.052)
H22: at (1.064, 1.382, -0.818); force (-3.465, -1.094, -0.027)
H23: at (-2.658, 1.323, -0.966); force (-0.817, 0.393, 0.561)
H24: at (-2.175, 0.480, -2.410); force (-0.523, -1.646, -0.319)
H25: at (-2.304, 2.143, -3.865); force (1.280, -0.150, -2.610)
H26: at (-3.877, 2.080, -3.053); force (1.137, 0.252, -0.383)
H27: at (-1.705, 3.920, -2.565); force (2.992, 1.242, 0.142)
H28: at (-3.190, 4.381, -3.263); force (0.144, -0.067, 0.339)
H29: at (-2.640, 3.797, -0.599); force (1.402, -0.543, 1.218)
H30: at (-1.326, -1.660, 1.709); force (-2.230, 0.165, 0.274)
H31: at (0.139, -3.055, 3.268); force (-0.024, 0.882, -0.275)

O=C1C=CC(=O)C(OC(F)(F)F)=C1

Energy above the relaxed shape: 3.078 eV

O1: at (2.516, 0.890, 1.271); force (12.050, 4.577, 0.810)
C2: at (1.485, 0.543, 1.097); force (-10.159, -4.608, 0.875)
C3: at (0.759, 0.007, 2.339); force (-1.752, -0.907, -0.558)
C4: at (-0.505, -0.488, 2.116); force (0.558, -0.901, 4.968)
C5: at (-1.165, -0.660, 0.867); force (0.305, 1.824, -1.082)
O6: at (-2.346, -0.942, 0.769); force (1.269, -0.154, -0.512)
C7: at (-0.232, -0.141, -0.288); force (-12.046, -5.280, -2.120)
O8: at (-1.008, -0.265, -1.439); force (-0.217, -1.920, -0.323)
C9: at (-0.506, 0.105, -2.676); force (-7.190, 0.836, 2.732)
F10: at (0.561, -0.381, -2.960); force (5.012, -4.329, -2.616)
F11: at (-0.308, 1.340, -2.566); force (0.176, 5.369, -0.879)
F12: at (-1.566, -0.088, -3.574); force (2.423, -0.306, 1.187)
C13: at (0.817, 0.437, -0.214); force (9.460, 4.296, 1.607)
H14: at (1.289, -0.062, 3.363); force (-0.969, 0.503, -2.005)
H15: at (-1.112, -0.859, 3.036); force (1.036, 0.562, -1.727)
H16: at (1.433, 0.743, -1.029); force (0.042, 0.437, -0.356)

C=CCC(=O)C[C@@H](O)c1ccc(C)cc1

Energy above the relaxed shape: 6.932 eV

C1: at (3.405, -2.870, 1.188); force (0.844, 14.812, 4.390)
C2: at (2.444, -3.031, 1.925); force (-3.476, -0.922, 2.576)
C3: at (1.813, -2.093, 2.746); force (-2.621, 4.639, -1.191)
C4: at (0.191, -1.793, 2.133); force (4.504, -8.089, 9.132)
O5: at (-0.603, -2.564, 2.640); force (-0.953, 0.711, -1.592)
C6: at (0.200, -0.698, 1.454); force (0.322, 5.201, -11.382)
C7: at (-1.090, -0.686, 0.482); force (-0.876, -0.426, 1.797)
O8: at (-2.145, -0.564, 1.456); force (-0.475, 4.701, -3.274)
C9: at (-1.185, 0.435, -0.553); force (-0.684, -0.402, 4.942)
C10: at (-0.509, 0.203, -1.695); force (0.224, 1.631, -2.601)
C11: at (-0.523, 1.335, -2.602); force (2.805, -3.667, -2.077)
C12: at (-1.140, 2.504, -2.336); force (0.522, 0.086, -0.383)
C13: at (-1.078, 3.571, -3.344); force (-2.859, 1.921, 0.651)
C14: at (-1.808, 2.653, -1.145); force (-1.476, 1.050, 4.213)
C15: at (-1.805, 1.686, -0.068); force (2.855, -1.070, -7.808)
H16: at (3.965, -1.753, 1.141); force (-1.568, -2.541, 0.408)
H17: at (3.869, -3.346, 0.653); force (7.812, -9.983, -9.836)
H18: at (2.088, -3.975, 1.827); force (-1.824, -2.863, 0.544)
H19: at (1.760, -2.352, 3.727); force (-0.872, -1.338, 2.775)
H20: at (2.255, -1.044, 2.838); force (0.028, -1.361, -0.864)
H21: at (1.191, -0.754, 0.661); force (-2.228, -0.208, 1.916)
H22: at (0.407, 0.257, 1.810); force (-0.128, 1.387, 1.445)
H23: at (-1.275, -1.699, 0.033); force (0.876, 0.841, -0.027)
H24: at (-2.152, -1.299, 1.954); force (0.052, -4.123, 2.699)
H25: at (-0.029, -0.789, -1.950); force (-0.665, 1.441, 0.391)
H26: at (0.078, 1.199, -3.613); force (-1.397, 0.436, 2.123)
H27: at (-2.142, 3.829, -3.601); force (0.838, -0.150, -0.059)
H28: at (-0.689, 4.509, -2.986); force (0.310, 0.281, 0.542)
H29: at (-0.583, 3.393, -4.238); force (0.961, -0.973, -1.470)
H30: at (-2.316, 3.635, -0.878); force (0.645, -1.185, -0.727)
H31: at (-2.382, 1.750, 0.752); force (-1.495, 0.164, 2.746)

CC(=O)OCCC(C)(C)C

Energy above the relaxed shape: 0.462 eV

C1: at (0.345, 3.430, 2.528); force (0.317, 0.081, 0.198)
C2: at (-0.267, 2.259, 1.819); force (8.411, 0.332, 4.497)
O3: at (-1.249, 2.262, 1.304); force (-9.534, 0.095, -4.959)
O4: at (0.542, 1.186, 1.883); force (0.747, -0.636, 0.186)
C5: at (0.068, 0.007, 1.205); force (0.054, 0.160, 0.086)
C6: at (0.410, 0.075, -0.270); force (-0.011, -0.054, -0.002)
C7: at (-0.024, -1.144, -1.096); force (0.023, 0.038, -0.015)
C8: at (-1.544, -1.295, -1.080); force (-0.027, 0.005, 0.003)
C9: at (0.435, -0.916, -2.535); force (0.006, -0.028, -0.015)
C10: at (0.626, -2.422, -0.567); force (-0.008, -0.011, 0.039)
H11: at (1.277, 3.703, 2.038); force (0.018, 0.023, 0.025)
H12: at (0.578, 3.160, 3.555); force (0.030, 0.030, 0.025)
H13: at (-0.344, 4.266, 2.506); force (-0.009, -0.012, -0.009)
H14: at (-1.004, -0.079, 1.366); force (-0.003, -0.032, -0.011)
H15: at (0.580, -0.813, 1.701); force (-0.020, -0.012, -0.007)
H16: at (-0.059, 0.967, -0.689); force (0.008, 0.004, -0.012)
H17: at (1.493, 0.199, -0.363); force (-0.009, 0.009, 0.004)
H18: at (-1.919, -1.525, -0.083); force (0.003, -0.005, -0.003)
H19: at (-2.030, -0.379, -1.420); force (0.011, -0.016, -0.001)
H20: at (-1.848, -2.107, -1.742); force (-0.004, 0.005, 0.001)
H21: at (1.520, -0.811, -2.586); force (-0.011, 0.001, 0.002)
H22: at (-0.014, -0.011, -2.947); force (-0.002, 0.007, 0.003)
H23: at (0.146, -1.756, -3.168); force (0.003, 0.006, 0.001)
H24: at (0.273, -2.672, 0.434); force (0.005, 0.008, -0.019)
H25: at (0.388, -3.264, -1.218); force (0.001, -0.002, -0.008)
H26: at (1.712, -2.321, -0.529); force (0.001, 0.001, -0.006)